Isomers (calculated, isolated molecules, 298.15 K, machine-learned potential, ±1.1 kJ/mol)

C13H15BO3

| isomer | ΔH relative to the lowest isomer listed (kJ/mol) |
| --- | --- |
| COc1ccc(/C=C/C=C/C=C/B(O)O)cc1 | 0 |
| COc1ccc(/C=C/C=C/C=C\B(O)O)cc1 | 5 |
| COc1ccc(/C=C/C=C\C=C\B(O)O)cc1 | 6 |
| COc1ccc(/C=C/C=C\C=C/B(O)O)cc1 | 14 |

C5H10O2S

| isomer | ΔH relative to the lowest isomer listed (kJ/mol) |
| --- | --- |
| C=C[C@@H](CO)[S@@](C)=O | 0 |
| C=C[C@@H](CO)[S@](C)=O | 4 |

C14H19OP

| isomer | ΔH relative to the lowest isomer listed (kJ/mol) |
| --- | --- |
| COc1ccc(/C=C(\C2CC2)P(C)C)cc1 | 0 |
| COc1ccc(/C=C(/C2CC2)P(C)C)cc1 | 4 |